Conformers (computed, gas phase, atoms numbered as in the SMILES, hydrogens last, from a machine-learned potential, ±0.004 eV)

CCOCN(CC(F)(F)F)[C@@H]1CC[C@@H](C)[C@H]1CN

| conformer | shape | relative energy (eV) |
| --- | --- | --- |
| 1 | C1-C2-O3-C4 -80°; C2-O3-C4-N5 -72°; O3-C4-N5-C6 154°; C4-N5-C6-C7 -92°; N5-C6-C7-F8 179° | 0.000 |
| 2 | C1-C2-O3-C4 75°; C2-O3-C4-N5 169°; O3-C4-N5-C6 80°; C4-N5-C6-C7 113°; N5-C6-C7-F8 -62° | 0.020 |
| 3 | C1-C2-O3-C4 77°; C2-O3-C4-N5 171°; O3-C4-N5-C6 -59°; C4-N5-C6-C7 -127°; N5-C6-C7-F8 -179° | 0.029 |
| 4 | C1-C2-O3-C4 79°; C2-O3-C4-N5 179°; O3-C4-N5-C6 72°; C4-N5-C6-C7 109°; N5-C6-C7-F8 59° | 0.044 |
| 5 | C1-C2-O3-C4 -178°; C2-O3-C4-N5 -169°; O3-C4-N5-C6 91°; C4-N5-C6-C7 -65°; N5-C6-C7-F8 -175° | 0.071 |

CCOCN(CC(F)(F)F)[C@@H]1CC[C@H](C)[C@H]1CN

| conformer | shape | relative energy (eV) |
| --- | --- | --- |
| 1 | C1-C2-O3-C4 -179°; C2-O3-C4-N5 178°; O3-C4-N5-C6 -67°; C4-N5-C6-C7 -120°; N5-C6-C7-F8 -178° | 0.000 |
| 2 | C1-C2-O3-C4 176°; C2-O3-C4-N5 176°; O3-C4-N5-C6 -83°; C4-N5-C6-C7 64°; N5-C6-C7-F8 -73° | 0.021 |
| 3 | C1-C2-O3-C4 -180°; C2-O3-C4-N5 178°; O3-C4-N5-C6 -61°; C4-N5-C6-C7 -66°; N5-C6-C7-F8 -165° | 0.029 |
| 4 | C1-C2-O3-C4 -82°; C2-O3-C4-N5 -68°; O3-C4-N5-C6 143°; C4-N5-C6-C7 69°; N5-C6-C7-F8 -57° | 0.064 |
| 5 | C1-C2-O3-C4 -60°; C2-O3-C4-N5 -55°; O3-C4-N5-C6 148°; C4-N5-C6-C7 76°; N5-C6-C7-F8 71° | 0.067 |

CCOCN(C[C@@H](c1nnc[nH]1)[C@@H](OC)SC)c1cscn1

| conformer | shape | relative energy (eV) |
| --- | --- | --- |
| 1 | C1-C2-O3-C4 171°; C2-O3-C4-N5 60°; O3-C4-N5-C6 -145°; C4-N5-C6-C7 85°; N5-C6-C7-C8 47°; hydrogen bond N12-H···N22 2.08 Å | 0.000 |
| 2 | C1-C2-O3-C4 85°; C2-O3-C4-N5 -165°; O3-C4-N5-C6 -83°; C4-N5-C6-C7 75°; N5-C6-C7-C8 51°; hydrogen bond N12-H···O3 1.92 Å | 0.045 |
| 3 | C1-C2-O3-C4 -180°; C2-O3-C4-N5 171°; O3-C4-N5-C6 -85°; C4-N5-C6-C7 62°; N5-C6-C7-C8 54°; hydrogen bond N12-H···N22 2.27 Å | 0.119 |
| 4 | C1-C2-O3-C4 179°; C2-O3-C4-N5 -65°; O3-C4-N5-C6 130°; C4-N5-C6-C7 73°; N5-C6-C7-C8 66° | 0.187 |
| 5 | C1-C2-O3-C4 -180°; C2-O3-C4-N5 -179°; O3-C4-N5-C6 -117°; C4-N5-C6-C7 105°; N5-C6-C7-C8 -68°; hydrogen bond N12-H···O3 1.90 Å | 0.206 |

CCOCN(C[C@@H](c1nnc[nH]1)[C@H](OC)SC)c1cscn1

| conformer | shape | relative energy (eV) |
| --- | --- | --- |
| 1 | C1-C2-O3-C4 -75°; C2-O3-C4-N5 -171°; O3-C4-N5-C6 109°; C4-N5-C6-C7 -128°; N5-C6-C7-C8 62°; hydrogen bond N12-H···O3 1.87 Å | 0.000 |
| 2 | C1-C2-O3-C4 86°; C2-O3-C4-N5 -165°; O3-C4-N5-C6 79°; C4-N5-C6-C7 -140°; N5-C6-C7-C8 78°; hydrogen bond N12-H···O3 1.85 Å | 0.028 |
| 3 | C1-C2-O3-C4 -72°; C2-O3-C4-N5 -60°; O3-C4-N5-C6 102°; C4-N5-C6-C7 121°; N5-C6-C7-C8 158° | 0.034 |
| 4 | C1-C2-O3-C4 -179°; C2-O3-C4-N5 66°; O3-C4-N5-C6 53°; C4-N5-C6-C7 70°; N5-C6-C7-C8 61°; hydrogen bond N12-H···N22 1.99 Å | 0.056 |
| 5 | C1-C2-O3-C4 179°; C2-O3-C4-N5 -179°; O3-C4-N5-C6 55°; C4-N5-C6-C7 47°; N5-C6-C7-C8 59° | 0.097 |

CCOCN(CC)[C@@H](O)n1cnnn1

| conformer | shape | relative energy (eV) |
| --- | --- | --- |
| 1 | C1-C2-O3-C4 175°; C2-O3-C4-N5 -172°; O3-C4-N5-C6 -85°; C4-N5-C6-C7 68°; C4-N5-C8-O9 -66°; hydrogen bond O9-H···O3 1.92 Å | 0.000 |
| 2 | C1-C2-O3-C4 177°; C2-O3-C4-N5 -169°; O3-C4-N5-C6 -70°; C4-N5-C6-C7 -69°; C4-N5-C8-O9 -69°; hydrogen bond O9-H···O3 1.96 Å | 0.009 |
| 3 | C1-C2-O3-C4 -71°; C2-O3-C4-N5 -166°; O3-C4-N5-C6 -74°; C4-N5-C6-C7 -167°; C4-N5-C8-O9 -70°; hydrogen bond O9-H···O3 1.91 Å | 0.032 |
| 4 | C1-C2-O3-C4 177°; C2-O3-C4-N5 69°; O3-C4-N5-C6 88°; C4-N5-C6-C7 -69°; C4-N5-C8-O9 156° | 0.096 |
| 5 | C1-C2-O3-C4 179°; C2-O3-C4-N5 -74°; O3-C4-N5-C6 151°; C4-N5-C6-C7 -81°; C4-N5-C8-O9 49°; hydrogen bond O9-H···O3 1.87 Å | 0.106 |

CCOCN(c1ccc(/C=N/O)cc1C(C)(C)C)C1CC1

| conformer | shape | relative energy (eV) |
| --- | --- | --- |
| 1 | C1-C2-O3-C4 179°; C2-O3-C4-N5 -178°; O3-C4-N5-C6 72°; C4-N5-C6-C7 -80°; C8-C9-C10-N11 178° | 0.000 |
| 2 | C1-C2-O3-C4 180°; C2-O3-C4-N5 -178°; O3-C4-N5-C6 76°; C4-N5-C6-C7 -61°; C8-C9-C10-N11 -2° | 0.084 |
| 3 | C1-C2-O3-C4 76°; C2-O3-C4-N5 172°; O3-C4-N5-C6 -74°; C4-N5-C6-C7 62°; C8-C9-C10-N11 1° | 0.147 |
| 4 | C1-C2-O3-C4 179°; C2-O3-C4-N5 -172°; O3-C4-N5-C6 66°; C4-N5-C6-C7 73°; C8-C9-C10-N11 0° | 0.163 |
| 5 | C1-C2-O3-C4 180°; C2-O3-C4-N5 79°; O3-C4-N5-C6 95°; C4-N5-C6-C7 65°; C8-C9-C10-N11 -1° | 0.191 |